Calculated geometry (gas phase, Å, at the energy minimum)

C[Si](C)(C)N[C@H](C(=O)O)S(C)(=O)=O, C6H15NO4SSi:

Rotational constants (GHz): 0.871, 0.473, 0.392

28
C[Si](C)(C)N[C@H](C(=O)O)S(C)(=O)=O
H -1.299 0.985 -1.085
O -2.269 -2.113 -0.991
H -0.730 -1.312 0.612
H 1.625 -2.067 -2.719
C -1.033 -0.065 -0.950
H -1.190 0.673 3.248
S 0.248 -0.289 -2.245
C 2.236 0.245 1.256
O -3.144 -0.308 -2.000
C -0.152 0.368 3.116
H 0.499 2.584 -0.188
H 2.826 0.875 1.923
H 0.103 -2.624 -1.961
C 0.907 -1.894 -1.921
O -0.399 -0.304 -3.525
N -0.555 -0.352 0.355
H 2.413 -0.793 1.547
H -0.078 -0.690 3.374
H 1.401 -1.891 -0.955
C -2.207 -0.952 -1.305
H -0.929 2.685 0.859
H -3.821 -0.956 -2.235
H 0.460 0.921 3.830
C 0.129 2.423 0.825
Si 0.426 0.672 1.371
H 2.601 0.388 0.239
O 1.270 0.680 -1.962
H 0.661 3.111 1.484

C[Si](C)(C)N[C@H](CO)C(=O)O, C6H15NO3Si:

Rotational constants (GHz): 1.380, 0.581, 0.482

26
C[Si](C)(C)N[C@H](CO)C(=O)O
O -3.046 0.293 0.234
C -2.419 -0.402 1.179
H -1.566 -1.967 2.957
H -2.365 0.446 -0.450
Si 0.804 0.674 -0.857
H 2.288 -0.063 0.990
H -1.077 -2.750 0.784
H -0.726 -1.123 -1.051
C -0.506 -2.014 1.366
H 0.329 2.366 0.895
H -0.420 2.814 -0.637
H 2.602 -0.993 -0.476
O -2.988 -0.824 2.156
C -0.923 -0.610 0.927
H 0.550 -2.148 1.132
H 1.313 3.041 -0.393
H 1.064 -0.345 -3.097
H -0.414 0.102 1.585
N -0.583 -0.315 -0.458
C 0.472 2.377 -0.186
C 0.914 0.665 -2.712
C 2.369 0.004 -0.097
H 1.757 1.270 -3.050
H 0.010 1.070 -3.166
H 3.218 0.652 -0.321
O -0.657 -2.216 2.746

C[Si](C)(C)N[C@H](Cc1ccccc1)C(=O)O, C12H19NO2Si:

Rotational constants (GHz): 0.653, 0.334, 0.265

35
C[Si](C)(C)N[C@H](Cc1ccccc1)C(=O)O
H 0.636 0.440 0.052
C 0.030 -1.030 2.991
H 1.124 1.539 4.918
H -1.919 1.487 -3.351
H -1.293 1.637 1.384
H 2.236 1.807 -2.266
C 0.675 -0.364 4.027
C -0.677 -0.316 2.021
H 0.292 -0.249 -4.571
H 1.217 -0.931 4.771
C 0.504 -0.666 -3.585
C 1.180 2.071 -2.327
C 0.620 -2.491 0.187
C -0.312 -1.351 -0.252
H 0.074 -2.110 2.930
H 1.924 -1.399 -0.511
H 0.956 2.759 -1.510
H -0.871 -1.768 -1.095
H -0.141 2.821 3.220
C 0.622 1.024 4.111
H -2.356 0.176 -2.263
H 1.557 -0.948 -3.556
N 0.448 -0.196 -0.714
C -1.701 1.042 -2.379
C -0.731 1.075 2.119
C -0.086 1.744 3.157
H -0.086 -1.579 -3.485
H -1.772 -1.962 1.186
H -1.973 1.769 -1.612
Si 0.098 0.561 -2.246
O 1.905 -2.290 -0.107
H 1.023 2.611 -3.262
O 0.222 -3.490 0.724
H -2.104 -0.397 0.434
C -1.321 -1.025 0.861

C[Si](C)(C)N[C@H](S)C(=O)O, C5H13NO2SSi:

Rotational constants (GHz): 1.459, 0.581, 0.508

23
C[Si](C)(C)N[C@H](S)C(=O)O
H 0.197 3.361 0.034
H 2.646 1.530 -0.535
H -0.748 2.372 -1.085
C -0.638 -1.303 -0.711
H -1.605 -4.326 -1.015
C 0.990 1.158 2.298
O -1.125 -3.539 -1.304
C 1.964 0.680 -0.598
H 0.303 -1.491 -1.223
C -0.430 2.470 -0.046
H -1.159 -0.691 1.142
C -1.285 -2.617 -0.339
H 0.112 1.213 2.943
H -1.624 -1.384 -2.925
H 1.557 2.079 2.439
H -1.321 2.635 0.562
H 2.520 -0.216 -0.321
N -0.460 -0.495 0.439
H 1.659 0.588 -1.641
H 1.604 0.323 2.637
O -1.886 -2.819 0.681
S -1.765 -0.480 -1.946
Si 0.496 0.952 0.516

Cc1ccc([C@H](NCC#N)C(=O)O)cc1, C11H12N2O2:

Rotational constants (GHz): 0.828, 0.407, 0.329

27
Cc1ccc([C@H](NCC#N)C(=O)O)cc1
N -2.048 2.801 -2.822
H -1.814 1.462 3.300
C -1.006 -0.890 -0.286
H 0.787 -4.489 -0.816
C 1.553 -1.511 0.570
C 1.096 -0.202 0.645
C 0.312 2.394 -1.721
H 2.312 -3.989 -0.081
H -2.004 -0.650 -0.628
C -0.542 -2.199 -0.362
H 1.025 3.126 -2.093
C -0.193 0.116 0.223
H 1.740 0.582 1.020
C -0.934 1.982 1.744
H -1.678 1.584 -0.169
C -0.689 1.540 0.313
H -1.184 -2.970 -0.767
C 0.741 -2.530 0.069
H 2.556 -1.746 0.901
C -0.994 2.629 -2.377
H 0.078 3.403 0.052
N 0.261 2.465 -0.278
H 0.962 -4.480 0.934
C 1.229 -3.949 0.019
O -1.670 1.089 2.420
O -0.559 3.024 2.211
H 0.661 1.406 -2.021

Cc1ccc(N[C@H](B(O)O)C(=O)O)cc1, C9H12BNO4:

Rotational constants (GHz): 1.233, 0.305, 0.268

27
Cc1ccc(N[C@H](B(O)O)C(=O)O)cc1
H 2.812 2.492 0.604
C -0.759 -1.944 -0.342
O -1.255 -4.456 -0.066
H 1.170 -4.647 0.194
C -0.684 0.945 0.126
C -0.548 2.241 0.619
H 2.593 0.206 -0.263
C -1.904 -1.901 -1.338
H -1.192 -1.618 0.613
H -0.088 4.581 1.758
H 1.231 -1.592 -0.677
C 0.700 2.828 0.798
C 1.706 0.778 -0.021
O -2.941 -2.492 -1.148
C 1.825 2.069 0.468
H -1.439 2.803 0.865
H -1.675 0.535 -0.011
C 0.841 4.232 1.311
H 1.625 4.297 2.065
H 1.102 4.920 0.506
O -1.669 -1.202 -2.442
C 0.447 0.201 -0.196
O 0.986 -3.716 0.053
H -2.138 -4.118 -0.276
H -0.756 -0.871 -2.348
N 0.352 -1.100 -0.738
B -0.341 -3.468 -0.112